## Electron affinities of radicals (calculated, gas phase, 298.15 K, ±2 kJ/mol)

radical	anion	electron affinity (kJ/mol)
CC(=O)O[C](CCCO)C(=O)O	CC(=O)O[C-](CCCO)C(=O)O	193.1
CC(=O)OC(CCC[O])C(=O)O	CC(=O)OC(CCC[O-])C(=O)O	204.3
CC(=O)OC(CCCO)C([O])=O	CC(=O)OC(CCCO)C(=O)[O-]	402.4